# Calculated conformers of O=S(=O)(Nc1ccccc1F)[C@H]1CCC[C@H]2CCCC[C@@H]2O1 (isolated molecules, atoms numbered as in the SMILES, hydrogens last, ±0.4 kJ/mol)

conformer: shape | ΔE (kJ/mol)
- 1: O1-S2-N4-C5 -179°; S2-N4-C5-C6 55°; O1-S2-C12-C13 171°; C15 on C16 equatorial; O22 on C21 equatorial | 0.0
- 2: O1-S2-N4-C5 60°; S2-N4-C5-C6 -53°; O1-S2-C12-C13 60°; C15 on C16 equatorial; O22 on C21 equatorial | 1.7
- 3: O1-S2-N4-C5 -42°; S2-N4-C5-C6 62°; O1-S2-C12-C13 -61°; C15 on C16 equatorial; O22 on C21 equatorial | 2.5
- 4: O1-S2-N4-C5 -152°; S2-N4-C5-C6 -26°; O1-S2-C12-C13 65°; C15 on C16 equatorial; O22 on C21 equatorial | 3.1
- 5: O1-S2-N4-C5 -45°; S2-N4-C5-C6 54°; O1-S2-C12-C13 43°; C15 on C16 equatorial; O22 on C21 equatorial | 6.4